# Geometry and vibrations of CC#CC[C@@](O)(COC)OC, C8H14O3, computed (gas phase, Å, at the energy minimum)

Frequencies (harmonic, cm-1): 22, 45, 51, 82, 112, 126, 166, 188, 205, 219, 269, 303, 343, 379, 380, 389, 422, 459, 524, 605, 672, 769, 803, 877, 925, 983, 1057, 1058, 1094, 1100, 1120, 1150, 1168, 1183, 1185, 1191, 1226, 1244, 1289, 1332, 1356, 1376, 1420, 1447, 1470, 1475, 1483, 1493, 1493, 1494, 1498, 1511, 1524, 1526, 2322, 3023, 3026, 3047, 3051, 3064, 3101, 3105, 3105, 3114, 3121, 3122, 3144, 3146, 3747
Zero-point energy: 5.797 eV
Entropy at 298.15 K (vibrations below 60 cm^-1 counted as 60): 485.8 J/(mol K)
Rotational constants (GHz): 1.467, 0.660, 0.584

25
C8H14O3
C 0.4964 0.2136 -3.9626
C 0.7856 -0.2412 -2.6056
C 1.0275 -0.6161 -1.4851
C 1.3101 -1.0622 -0.1236
C 0.4127 -0.4019 0.9238
O 0.7588 -0.9906 2.1466
C 0.6460 1.1038 1.0014
O 0.1133 1.6282 2.2011
C -1.1998 2.1499 2.0654
O -0.9597 -0.5599 0.6484
C -1.3943 -1.9025 0.5134
H 0.1472 -0.6117 -4.5804
H -0.2755 0.9811 -3.9546
H 1.3873 0.6321 -4.4271
H 1.1927 -2.1431 -0.0437
H 2.3433 -0.8419 0.1436
H 0.4475 -0.3764 2.8237
H 1.7203 1.2844 1.0269
H 0.2162 1.5909 0.1251
H -1.2144 2.9505 1.3224
H -1.4730 2.5584 3.0341
H -1.9071 1.3758 1.7733
H -2.4790 -1.8789 0.5555
H -1.0873 -2.3202 -0.4475
H -1.0149 -2.5221 1.3254